Computed acidities of O=C(NC1CCN1)c1ccccc1 (gas phase, 298.15 K, machine-learned potential, ±2 kJ/mol)

| ion formed | atom | deprotonation enthalpy (kJ/mol) |
| --- | --- | --- |
| O=C([N-]C1CCN1)c1ccccc1 | N | 1462.6 |
| O=C(NC1CC[N-]1)c1ccccc1 | N | 1581.4 |